Tautomeric equilibria (computed, isolated molecules, 298.15 K, from a machine-learned potential, ±0.7 kcal/mol)

tautomer A: tautomer B | ΔH (A to B) (kcal/mol) | ΔG (A to B) (kcal/mol)
COC(=O)C(COC(F)(F)F)OC(C)=O: COC(O)=C(COC(F)(F)F)OC(C)=O | 24.1 | 24.2
COC(=O)C(COC(F)(F)F)OC(C)=O: C=C(O)OC(COC(F)(F)F)=C(O)OC | 50.7 | 51.3
COC(=O)C(COC(F)(F)F)OC(C)=O: C=C(O)OC(COC(F)(F)F)C(=O)OC | 27.7 | 27.9